**Tautomers, computed (gas phase, 298.15 K, ±2 kJ/mol)**

tautomer A: tautomer B | ΔH (A to B) (kJ/mol) | ΔG (A to B) (kJ/mol)
- C=CCOC(=O)C(N)S(C)(=O)=O: C=CCOC(O)C(=N)S(C)(=O)=O | 96 | 97
- C=CCOC(=O)C(N)S(C)(=O)=O: C=CCOC(O)=C(N)S(C)(=O)=O | 74 | 72
- CC(=O)C(N)C(=O)OCC(=O)O: CC(O)=C(N)C(=O)OCC(=O)O | -1 | 0
- CC(=O)C(N)C(=O)OCC(=O)O: CC(=O)C(N)C(=O)OC=C(O)O | 100 | 100
- CC(=O)C(N)C(=O)OCC(=O)O: C=C(O)C(N)=C(O)OC=C(O)O | 235 | 237
- CC(=O)C(N)C(=O)OCC(=O)O: CC(O)C(=N)C(=O)OCC(=O)O | 34 | 35
- CC(=O)C(N)C(=O)OCC(C)C: CC(O)=C(N)C(=O)OCC(C)C | -3 | -2
- CC(=O)C(N)C(=O)OCC(C)C: CC(C)COC(=O)C(=N)C(C)O | 29 | 30
- CC(=O)C(N)C(=O)OCC(C)C: CC(=O)C(=N)C(O)OCC(C)C | 86 | 85
- CC(=O)C(N)C(=O)OCC(C)C: C=C(O)C(N)=C(O)OCC(C)C | 132 | 134